**Conformers of CC(C)/C=C/[C@H]1C[C@@H]1S, computed (isolated molecules, atoms numbered as in the SMILES, hydrogens last, ±0.4 kJ/mol)**

conformer	shape	energy above the lowest (kJ/mol)
1	C1-C2-C4-C5 118°; C4-C5-C6-C7 20°; C7-C8-S9-H23 -145°	0.0
2	C1-C2-C4-C5 117°; C4-C5-C6-C7 22°; C7-C8-S9-H23 73°	0.4
3	C1-C2-C4-C5 1°; C4-C5-C6-C7 19°; C7-C8-S9-H23 -145°	1.6
4	C1-C2-C4-C5 118°; C4-C5-C6-C7 -96°; C7-C8-S9-H23 73°	1.7
5	C1-C2-C4-C5 -118°; C4-C5-C6-C7 -95°; C7-C8-S9-H23 -143°	1.8